Calculated conformers (gas phase, atoms numbered as in the SMILES, hydrogens last, from a machine-learned potential, ±0.4 kJ/mol):

C=CO[C@H](/C=C/N(C)C)C1CC1

conformer,shape,energy above the lowest (kJ/mol)
1,C1-C2-O3-C4 -1°; C2-O3-C4-C5 -79°; O3-C4-C5-C6 127°; C5-C6-N7-C8 8°; O3-C4-C10-C11 -151°,0.0
2,C1-C2-O3-C4 1°; C2-O3-C4-C5 -79°; O3-C4-C5-C6 126°; C5-C6-N7-C8 9°; O3-C4-C10-C11 -35°,0.5
3,C1-C2-O3-C4 -172°; C2-O3-C4-C5 -68°; O3-C4-C5-C6 116°; C5-C6-N7-C8 -147°; O3-C4-C10-C11 -34°,2.1
4,C1-C2-O3-C4 6°; C2-O3-C4-C5 -78°; O3-C4-C5-C6 -22°; C5-C6-N7-C8 -8°; O3-C4-C10-C11 81°,2.1
5,C1-C2-O3-C4 8°; C2-O3-C4-C5 -81°; O3-C4-C5-C6 -12°; C5-C6-N7-C8 -144°; O3-C4-C10-C11 -38°,4.6

C=CO[C@H](/C=C\N(C)C)C1CC1

conformer,shape,energy above the lowest (kJ/mol)
1,C1-C2-O3-C4 3°; C2-O3-C4-C5 -76°; O3-C4-C5-C6 157°; C5-C6-N7-C8 -17°; O3-C4-C10-C11 154°,0.0
2,C1-C2-O3-C4 -177°; C2-O3-C4-C5 -69°; O3-C4-C5-C6 152°; C5-C6-N7-C8 -156°; O3-C4-C10-C11 84°,5.0
3,C1-C2-O3-C4 3°; C2-O3-C4-C5 -76°; O3-C4-C5-C6 123°; C5-C6-N7-C8 175°; O3-C4-C10-C11 86°,5.1
4,C1-C2-O3-C4 4°; C2-O3-C4-C5 -77°; O3-C4-C5-C6 120°; C5-C6-N7-C8 171°; O3-C4-C10-C11 -35°,5.5

C=CO[C@H](/C=C\N(C)C)C1CCC1

conformer,shape,energy above the lowest (kJ/mol)
1,C1-C2-O3-C4 1°; C2-O3-C4-C5 -77°; O3-C4-C5-C6 127°; C5-C6-N7-C8 -162°; O3-C4-C10-C11 -53°,0.0
2,C1-C2-O3-C4 3°; C2-O3-C4-C5 -77°; O3-C4-C5-C6 153°; C5-C6-N7-C8 -153°; O3-C4-C10-C11 53°,3.2
3,C1-C2-O3-C4 2°; C2-O3-C4-C5 -77°; O3-C4-C5-C6 145°; C5-C6-N7-C8 -17°; O3-C4-C10-C11 -173°,5.4
4,C1-C2-O3-C4 -162°; C2-O3-C4-C5 -65°; O3-C4-C5-C6 120°; C5-C6-N7-C8 149°; O3-C4-C10-C11 -169°,6.6
5,C1-C2-O3-C4 179°; C2-O3-C4-C5 -69°; O3-C4-C5-C6 146°; C5-C6-N7-C8 -152°; O3-C4-C10-C11 55°,7.5